**Conformers, calculated (isolated molecules, atoms numbered as in the SMILES, hydrogens last, ±0.004 eV)**

CC(C)(C)[C@H]1CCCC[C@]2(C(F)(F)B(O)O)CCCSC[C@@H]12

conformer	shape	relative energy (eV)
1	C1-C2-C5-C6 -173°; C9-C10-C11-F12 -165°; C10-C11-B14-O15 135°; C11-B14-O15-H41 -2°; C11-B14-O16-H42 -174°	0.000
2	C1-C2-C5-C6 70°; C9-C10-C11-F12 67°; C10-C11-B14-O15 -116°; C11-B14-O15-H41 -170°; C11-B14-O16-H42 0°	0.060
3	C1-C2-C5-C6 -173°; C9-C10-C11-F12 -57°; C10-C11-B14-O15 60°; C11-B14-O15-H41 172°; C11-B14-O16-H42 3°	0.127
4	C1-C2-C5-C6 -173°; C9-C10-C11-F12 70°; C10-C11-B14-O15 -122°; C11-B14-O15-H41 -175°; C11-B14-O16-H42 169°	0.152
5	C1-C2-C5-C6 62°; C9-C10-C11-F12 -42°; C10-C11-B14-O15 -102°; C11-B14-O15-H41 -175°; C11-B14-O16-H42 175°	0.365

CC(C)(C)[C@H]1CCCC[C@@]2(C(F)(F)B(O)O)CCCSC[C@H]12

conformer	shape	relative energy (eV)
1	C1-C2-C5-C6 -174°; C9-C10-C11-F12 -56°; C10-C11-B14-O15 -105°; C11-B14-O15-H41 -3°; C11-B14-O16-H42 176°	0.000
2	C1-C2-C5-C6 67°; C9-C10-C11-F12 -65°; C10-C11-B14-O15 98°; C11-B14-O15-H41 173°; C11-B14-O16-H42 -1°	0.056
3	C1-C2-C5-C6 -48°; C9-C10-C11-F12 -51°; C10-C11-B14-O15 -76°; C11-B14-O15-H41 -178°; C11-B14-O16-H42 179°	0.198
4	C1-C2-C5-C6 -173°; C9-C10-C11-F12 61°; C10-C11-B14-O15 58°; C11-B14-O15-H41 173°; C11-B14-O16-H42 -174°	0.288
5	C1-C2-C5-C6 -48°; C9-C10-C11-F12 -155°; C10-C11-B14-O15 -92°; C11-B14-O15-H41 -176°; C11-B14-O16-H42 178°	0.291